Effects of one substituent, calculated (gas phase, 298.15 K, ±2 kJ/mol)

**Bond dissociation enthalpy**

substituent	molecule	product	bond dissociation enthalpy (kJ/mol)
isopropyl	COC(=O)c1ccc(C(C)C)nc1	COC(=O)c1[c]nc(C(C)C)cc1 + [H]	450.3
ethyl	CCc1ccc(C(=O)OC)cn1	CCc1ccc(C(=O)OC)[c]n1 + [H]	450.8
H	COC(=O)c1cccnc1 (3-methoxycarbonylpyridine)	COC(=O)c1[c]nccc1 + [H]	452.5
amino	COC(=O)c1ccc(N)nc1	COC(=O)c1[c]nc(N)cc1 + [H]	453.3
cyclopropyl	COC(=O)c1ccc(C2CC2)nc1	COC(=O)c1[c]nc(C2CC2)cc1 + [H]	454.7
cyano	COC(=O)c1ccc(C#N)nc1	COC(=O)c1[c]nc(C#N)cc1 + [H]	456.7
acetoxy	COC(=O)c1ccc(OC(C)=O)nc1	COC(=O)c1[c]nc(OC(C)=O)cc1 + [H]	457.0
nitro	COC(=O)c1ccc([N+](=O)[O-])nc1	COC(=O)c1[c]nc([N+](=O)[O-])cc1 + [H]	459.4

substituent	molecule	product	bond dissociation enthalpy (kJ/mol)
isopropyl	C=CCS(=O)(=O)NCC(C)C	[CH2]C=C + CC(C)CN[S](=O)=O	250.4
carboxy	C=CCS(=O)(=O)NCC(=O)O	[CH2]C=C + O=C(O)CN[S](=O)=O	252.5
carbamoyl	C=CCS(=O)(=O)NCC(N)=O	[CH2]C=C + NC(=O)CN[S](=O)=O	252.9
tert-butyl	C=CCS(=O)(=O)NCC(C)(C)C	[CH2]C=C + CC(C)(C)CN[S](=O)=O	252.9
amino	C=CCS(=O)(=O)NCN	[CH2]C=C + NCN[S](=O)=O	253.0
phenyl	C=CCS(=O)(=O)NCc1ccccc1	[CH2]C=C + O=[S](=O)NCc1ccccc1	254.2
acetyl	C=CCS(=O)(=O)NCC(C)=O	[CH2]C=C + CC(=O)CN[S](=O)=O	254.3
chloro	C=CCS(=O)(=O)NCCl	[CH2]C=C + O=[S](=O)NCCl	255.3

**Deprotonation enthalpy**

substituent	molecule	product	deprotonation enthalpy (kJ/mol)
trifluoromethyl	O=C(NCC(F)(F)F)c1cccc(C2CC2)c1	O=C([N-]CC(F)(F)F)c1cccc(C2CC2)c1	1429.2
acetyl	CC(=O)CNC(=O)c1cccc(C2CC2)c1	CC(=O)C[N-]C(=O)c1cccc(C2CC2)c1	1442.1
formyl	O=CCNC(=O)c1cccc(C2CC2)c1	O=CC[N-]C(=O)c1cccc(C2CC2)c1	1447.5
ethynyl	C#CCNC(=O)c1cccc(C2CC2)c1	C#CC[N-]C(=O)c1cccc(C2CC2)c1	1454.4
acetoxy	CC(=O)OCNC(=O)c1cccc(C2CC2)c1	CC(=O)OC[N-]C(=O)c1cccc(C2CC2)c1	1456.0
dimethylamino	CN(C)CNC(=O)c1cccc(C2CC2)c1	CN(C)C[N-]C(=O)c1cccc(C2CC2)c1	1463.5
isopropyl	CC(C)CNC(=O)c1cccc(C2CC2)c1	CC(C)C[N-]C(=O)c1cccc(C2CC2)c1	1473.3
cyclopropyl	O=C(NCC1CC1)c1cccc(C2CC2)c1	O=C([N-]CC1CC1)c1cccc(C2CC2)c1	1474.2